**Calculated acidities (isolated molecules, 298.15 K, from a machine-learned potential, ±3 kJ/mol)**

**C#Cc1ccc2ccc(C(N)=O)nc2c1**

ion formed: atom; deprotonation enthalpy (kJ/mol)
C#Cc1ccc2ccc(C([NH-])=O)nc2c1: N; 1495.7
[C-]#Cc1ccc2ccc(C(N)=O)nc2c1: C; 1517.0

**CC(C)C(C)c1ccnc(NC(=O)Nc2ncncn2)c1**

CC(C)C(C)c1ccnc(NC(=O)[N-]c2ncncn2)c1: N; 1413.5
CC(C)C(C)c1ccnc([N-]C(=O)Nc2ncncn2)c1: N; 1441.8

**C=CC(NC(=O)c1ccccc1)C(=O)OC**

C=C[C-](NC(=O)c1ccccc1)C(=O)OC: C; 1445.0
C=CC([N-]C(=O)c1ccccc1)C(=O)OC: N; 1453.6